# Electron affinities of radicals, computed (gas phase, 298.15 K, ±0.4 kcal/mol)

radical: anion; electron affinity (kcal/mol)
[NH]c1cccnc1: [NH-]c1cccnc1; 43.1